Reaction energies, calculated (isolated molecules, 298.15 K, machine-learned potential, ±0.8 kcal/mol)

reaction: reaction enthalpy (kcal/mol) | ΔG (kcal/mol)
- Cc1ccc(CC(=O)N=CCC(=O)O)cc1 = CC=NC(=O)Cc1ccc(C)cc1 + O=C=O (carbon dioxide): -8.1 | -20.8
- Cc1ccc(CC(=O)N=CCC(=O)O)cc1 + ClCl (chlorine) = Cc1ccc(CC(=O)N=CCC(=O)O)cc1Cl + Cl (hydrogen chloride): -29.5 | -29.5
- N#CC=NC(=O)CCC#N + C (methane) = CCCC#N + N#CC=NC=O: 9.3 | 7.1
- N#CC=NC(=O)CCC#N + ClCl (chlorine) = N#CC=NC(=O)C(Cl)CC#N + Cl (hydrogen chloride): -24.1 | -23.2